## Heats of reaction (calculated, isolated molecules, 298.15 K, from a machine-learned potential, ±0.6 kcal/mol)

reaction	type	ΔH (kcal/mol)	ΔG (kcal/mol)	log10 K
NNCOc1nnsn1 + ClCl → NNC(Cl)Oc1nnsn1 + Cl	chlorination of a saturated carbon	-28.1	-27.5	20.1